## Calculated effects of one substituent (isolated molecules, 298.15 K, ±0.5 kcal/mol)

### Bond dissociation enthalpy

substituent: molecule, product, bond dissociation enthalpy (kcal/mol)
trifluoromethoxy: CS(=O)CC(=O)NCOC(F)(F)F, CS(=O)C[C]=O + [NH]COC(F)(F)F, 101.9
H: CNC(=O)CS(C)=O, C[NH] + CS(=O)C[C]=O, 101.9
isopropenyl: C=C(C)CNC(=O)CS(C)=O, C=C(C)C[NH] + CS(=O)C[C]=O, 102.2
ethyl: CCCNC(=O)CS(C)=O, CCC[NH] + CS(=O)C[C]=O, 102.3
acetamido: CC(=O)NCNC(=O)CS(C)=O, CC(=O)NC[NH] + CS(=O)C[C]=O, 102.7
allyl: C=CCCNC(=O)CS(C)=O, C=CCC[NH] + CS(=O)C[C]=O, 102.8
methoxycarbonyl: COC(=O)CNC(=O)CS(C)=O, COC(=O)C[NH] + CS(=O)C[C]=O, 103.3
carboxymethyl: CS(=O)CC(=O)NCCC(=O)O, CS(=O)C[C]=O + [NH]CCC(=O)O, 103.4

dimethylamino: COc1ccc2nc(N(C)C)[nH]c2c1, COc1c[c]c2nc(N(C)C)[nH]c2c1 + [H], 114.2
amino: COc1ccc2nc(N)[nH]c2c1, COc1c[c]c2nc(N)[nH]c2c1 + [H], 114.3
ethyl: CCc1nc2ccc(OC)cc2[nH]1, CCc1nc2[c]cc(OC)cc2[nH]1 + [H], 114.3
cyclopropyl: COc1ccc2nc(C3CC3)[nH]c2c1, COc1c[c]c2nc(C3CC3)[nH]c2c1 + [H], 114.3
acetamido: COc1ccc2nc(NC(C)=O)[nH]c2c1, COc1c[c]c2nc(NC(C)=O)[nH]c2c1 + [H], 114.4
hydroxymethyl: COc1ccc2nc(CO)[nH]c2c1, COc1c[c]c2nc(CO)[nH]c2c1 + [H], 114.4
hydroxy: COc1ccc2nc(O)[nH]c2c1, COc1c[c]c2nc(O)[nH]c2c1 + [H], 114.4
ethynyl: C#Cc1nc2ccc(OC)cc2[nH]1, C#Cc1nc2[c]cc(OC)cc2[nH]1 + [H], 114.7
fluoro: COc1ccc2nc(F)[nH]c2c1, COc1c[c]c2nc(F)[nH]c2c1 + [H], 114.7
chloro: COc1ccc2nc(Cl)[nH]c2c1, COc1c[c]c2nc(Cl)[nH]c2c1 + [H], 114.8
carboxy: COc1ccc2nc(C(=O)O)[nH]c2c1, COc1c[c]c2nc(C(=O)O)[nH]c2c1 + [H], 114.9
nitro: COc1ccc2nc([N+](=O)[O-])[nH]c2c1, COc1c[c]c2nc([N+](=O)[O-])[nH]c2c1 + [H], 115.2

### Deprotonation enthalpy

substituent: molecule, product, deprotonation enthalpy (kcal/mol)
formyl: O=CCC(=O)OC(=O)C[SiH3], O=CCC(=O)OC(=O)[CH-][SiH3], 334.8
oxiranyl: O=C(C[SiH3])OC(=O)CC1CO1, O=C([CH-][SiH3])OC(=O)CC1CO1, 338.1
fluoromethyl: O=C(C[SiH3])OC(=O)CCF, O=C([CH-][SiH3])OC(=O)CCF, 338.7
benzyl: O=C(C[SiH3])OC(=O)CCc1ccccc1, O=C([CH-][SiH3])OC(=O)CCc1ccccc1, 340.4
H: CC(=O)OC(=O)C[SiH3], CC(=O)OC(=O)[CH-][SiH3], 341.5
isopropyl: CC(C)CC(=O)OC(=O)C[SiH3], CC(C)CC(=O)OC(=O)[CH-][SiH3], 344.3